Bond dissociation enthalpies (computed, gas phase, 298.15 K, ±0.5 kcal/mol)

C=CC1CC1C(=O)O:

| bond | radicals formed | bond dissociation enthalpy (kcal/mol) |
| --- | --- | --- |
| C-H | C=C[C]1CC1C(=O)O + [H] (hydrogen atom) | 96.6 |
| C-C | C=CC1[CH]C1 + O=[C]O | 102.9 |
| C-H | C=[C]C1CC1C(=O)O + [H] (hydrogen atom) | 106.9 |
| C-H | C=CC1C[C]1C(=O)O + [H] (hydrogen atom) | 107.8 |
| C-O | C=CC1CC1[C]=O + [OH] (hydroxyl radical) | 109.5 |
| O-H | C=CC1CC1C([O])=O + [H] (hydrogen atom) | 109.8 |
| C-H | C=CC1[CH]C1C(=O)O + [H] (hydrogen atom) | 109.8 |
| C-C | [CH]=C (vinyl radical) + O=C(O)C1[CH]C1 | 110.4 |
| C-H | [CH]=CC1CC1C(=O)O + [H] (hydrogen atom) | 111.2 |

C=CC1CC1C(=O)OC:

| bond | radicals formed | bond dissociation enthalpy (kcal/mol) |
| --- | --- | --- |
| C-O | C=CC1CC1C([O])=O + [CH3] (methyl radical) | 87.8 |
| C-H | C=C[C]1CC1C(=O)OC + [H] (hydrogen atom) | 96.5 |
| C-H | [CH2]OC(=O)C1CC1C=C + [H] (hydrogen atom) | 99.4 |
| C-O | C=CC1CC1[C]=O + C[O] (methoxy radical) | 100.5 |
| C-C | C=CC1[CH]C1 + CO[C]=O | 103.8 |
| C-H | C=[C]C1CC1C(=O)OC + [H] (hydrogen atom) | 106.8 |
| C-H | C=CC1C[C]1C(=O)OC + [H] (hydrogen atom) | 107.7 |
| C-C | [CH]=C (vinyl radical) + COC(=O)C1[CH]C1 | 110.4 |
| C-H | C=CC1[CH]C1C(=O)OC + [H] (hydrogen atom) | 110.8 |
| C-H | [CH]=CC1CC1C(=O)OC + [H] (hydrogen atom) | 111.2 |

C=CC1CC1C(C)(C)C:

| bond | radicals formed | bond dissociation enthalpy (kcal/mol) |
| --- | --- | --- |
| C-C | C=CC1CC1[C](C)C + [CH3] (methyl radical) | 85.0 |
| C-C | C=CC1[CH]C1 + C[C](C)C (tert-butyl radical) | 93.9 |
| C-H | C=C[C]1CC1C(C)(C)C + [H] (hydrogen atom) | 94.0 |
| C-H | [CH2]C(C)(C)C1CC1C=C + [H] (hydrogen atom) | 101.9 |
| C-H | C=CC1C[C]1C(C)(C)C + [H] (hydrogen atom) | 105.2 |
| C-H | C=[C]C1CC1C(C)(C)C + [H] (hydrogen atom) | 106.2 |
| C-H | C=CC1[CH]C1C(C)(C)C + [H] (hydrogen atom) | 108.0 |
| C-C | [CH]=C (vinyl radical) + CC(C)(C)C1[CH]C1 | 109.3 |
| C-H | [CH]=CC1CC1C(C)(C)C + [H] (hydrogen atom) | 111.1 |

C=CC1CC1C(F)F:

| bond | radicals formed | bond dissociation enthalpy (kcal/mol) |
| --- | --- | --- |
| C-H | C=C[C]1CC1C(F)F + [H] (hydrogen atom) | 94.8 |
| C-H | C=CC1CC1[C](F)F + [H] (hydrogen atom) | 99.6 |
| C-C | C=CC1[CH]C1 + F[CH]F | 103.0 |
| C-H | C=[C]C1CC1C(F)F + [H] (hydrogen atom) | 106.9 |
| C-H | C=CC1C[C]1C(F)F + [H] (hydrogen atom) | 108.3 |
| C-H | C=CC1[CH]C1C(F)F + [H] (hydrogen atom) | 109.6 |
| C-C | [CH]=C (vinyl radical) + FC(F)C1[CH]C1 | 109.8 |
| C-H | [CH]=CC1CC1C(F)F + [H] (hydrogen atom) | 111.0 |
| C-F | C=CC1CC1[CH]F + [F] (fluorine atom) | 118.7 |

C=CC1CC1C(N)=O:

| bond | radicals formed | bond dissociation enthalpy (kcal/mol) |
| --- | --- | --- |
| C-H | C=C[C]1CC1C(N)=O + [H] (hydrogen atom) | 97.7 |
| C-C | C=CC1[CH]C1 + N[C]=O | 98.5 |
| C-N | C=CC1CC1[C]=O + [NH2] (amino radical) | 99.9 |
| C-H | C=CC1C[C]1C(N)=O + [H] (hydrogen atom) | 107.2 |
| C-H | C=[C]C1CC1C(N)=O + [H] (hydrogen atom) | 107.7 |
| C-H | C=CC1[CH]C1C(N)=O + [H] (hydrogen atom) | 110.0 |
| C-C | [CH]=C (vinyl radical) + NC(=O)C1[CH]C1 | 111.3 |
| C-H | [CH]=CC1CC1C(N)=O + [H] (hydrogen atom) | 112.3 |
| N-H | C=CC1CC1C([NH])=O + [H] (hydrogen atom) | 112.8 |

C=CC1CC1C1CCC1:

| bond | radicals formed | bond dissociation enthalpy (kcal/mol) |
| --- | --- | --- |
| C-H | C=C[C]1CC1C1CCC1 + [H] (hydrogen atom) | 94.9 |
| C-H | C=CC1CC1[C]1CCC1 + [H] (hydrogen atom) | 96.2 |
| C-C | C=CC1[CH]C1 + [CH]1CCC1 | 98.5 |
| C-H | C=CC1CC1C1C[CH]C1 + [H] (hydrogen atom) | 100.1 |
| C-H | C=CC1CC1C1[CH]CC1 + [H] (hydrogen atom) | 100.5 |
| C-H | C=CC1C[C]1C1CCC1 + [H] (hydrogen atom) | 105.3 |
| C-H | C=[C]C1CC1C1CCC1 + [H] (hydrogen atom) | 106.4 |
| C-H | C=CC1[CH]C1C1CCC1 + [H] (hydrogen atom) | 108.7 |
| C-C | [CH]=C (vinyl radical) + [CH]1CC1C1CCC1 | 109.8 |
| C-H | [CH]=CC1CC1C1CCC1 + [H] (hydrogen atom) | 111.2 |